Reaction enthalpies from bond strengths, computed (gas phase, 298.15 K, bond dissociation enthalpies in kcal/mol, ±0.5 kcal/mol)

CC(CO)P(=O)(O)O + methane (C) -> methylphosphonic acid (CP(=O)(O)O) + 1-propanol (CCCO): ΔH 4.0 kcal/mol
  broken: P-C in CC(CO)P(=O)(O)O 92.7, C-H in methane (C) 104.7
  formed: P-C in methylphosphonic acid (CP(=O)(O)O) 94.4, C-H in 1-propanol (CCCO) 99.0

CC(CS)C(F)(F)F + hydrogen ([H][H]) -> methane (C) + FC(F)(F)CCS: ΔH -11.2 kcal/mol
  broken: C-C in CC(CS)C(F)(F)F 90.4, H-H in hydrogen ([H][H]) 104.1
  formed: C-H in methane (C) 104.7, C-H in FC(F)(F)CCS 101.0

CC(C[N+](=O)[O-])C(N)=O + chloromethane (CCl) -> methane (C) + CC(C(N)=O)C(Cl)[N+](=O)[O-]: ΔH -0.2 kcal/mol
  broken: H-C in CC(C[N+](=O)[O-])C(N)=O 95.6, C-Cl in chloromethane (CCl) 83.6
  formed: H-C in methane (C) 104.7, C-Cl in CC(C(N)=O)C(Cl)[N+](=O)[O-] 74.7

CC(C[N+](=O)[O-])C1CC1 + hydrogen chloride (Cl) -> CC(Cl)C1CC1 + nitromethane (C[N+](=O)[O-]): ΔH 6.9 kcal/mol
  broken: C-C in CC(C[N+](=O)[O-])C1CC1 88.8, Cl-H in hydrogen chloride (Cl) 103.0
  formed: C-Cl in CC(Cl)C1CC1 83.9, C-H in nitromethane (C[N+](=O)[O-]) 101.0